A distorted molecule, computed positions (Å), displacements from the relaxed shape (Å), forces (eV/Å, ±0.009) and work on the way back, half of force times distance (eV). Atoms in the order of the SMILES, hydrogens last

C=C(/C=C/c1ccncc1)P(C)C

atom x y z dx dy dz Fx Fy Fz work
C1 -1.47 0.28 -2.69 0.01 -0.01 -0.08 -0.54 0.27 6.66 0.27
C2 -0.53 -0.02 -1.71 0.00 0.00 0.00 -0.80 0.24 -1.82 0.00
C3 -0.85 0.09 -0.28 0.00 0.00 0.00 -0.23 0.07 -0.35 0.00
C4 -0.08 -0.36 0.72 0.00 0.00 0.00 0.02 -0.01 -0.01 0.00
C5 -0.41 -0.27 2.15 0.00 0.00 0.00 0.01 0.00 0.01 0.00
C6 0.34 -1.00 3.07 0.00 0.00 0.00 0.02 -0.01 -0.01 0.00
C7 0.02 -0.93 4.42 0.00 0.00 0.00 0.01 -0.02 -0.01 0.00
N8 -0.97 -0.18 4.91 0.00 0.00 0.00 -0.01 0.01 0.01 0.00
C9 -1.67 0.53 4.02 0.00 0.00 0.00 0.01 -0.01 0.02 0.00
C10 -1.44 0.52 2.66 0.00 0.00 0.00 -0.03 0.02 -0.04 0.00
P11 1.13 -0.64 -2.16 0.00 0.00 0.00 0.03 0.00 0.07 0.00
C12 1.09 -0.53 -3.99 0.00 0.00 0.00 0.02 0.00 0.00 0.00
C13 2.11 0.87 -1.79 0.00 0.00 0.00 0.01 -0.03 0.00 0.00
H14 -1.32 0.22 -3.67 0.00 0.00 0.00 0.61 -0.27 -3.71 0.00
H15 -2.46 0.61 -2.28 0.00 0.00 0.00 0.90 -0.31 -0.84 0.00
H16 -1.80 0.56 -0.06 0.00 0.00 0.00 -0.03 0.02 0.01 0.00
H17 0.85 -0.88 0.49 0.00 0.00 0.00 0.00 0.00 0.00 0.00
H18 1.15 -1.63 2.74 0.00 0.00 0.00 -0.02 0.01 0.01 0.00
H19 0.59 -1.50 5.14 0.00 0.00 0.00 -0.01 0.01 0.00 0.00
H20 -2.47 1.14 4.43 0.00 0.00 0.00 0.00 0.00 0.00 0.00
H21 -2.04 1.14 2.01 0.00 0.00 0.00 0.01 -0.02 0.02 0.00
H22 0.79 0.46 -4.34 0.00 0.00 0.00 0.00 0.01 0.00 0.00
H23 2.09 -0.74 -4.35 0.00 0.00 0.00 0.00 0.00 0.00 0.00
H24 0.42 -1.28 -4.40 0.00 0.00 0.00 -0.01 -0.01 0.00 0.00
H25 3.15 0.70 -2.07 0.00 0.00 0.00 0.01 0.01 -0.01 0.00
H26 1.73 1.73 -2.34 0.00 0.00 0.00 -0.01 0.01 0.00 0.00
H27 2.08 1.08 -0.73 0.00 0.00 0.00 0.01 0.00 0.01 0.00

Sum of the work: 0.27 eV. Energy above the relaxed shape: 0.27 eV